Reaction enthalpies from bond strengths (calculated, isolated molecules, 298.15 K, bond dissociation enthalpies in kJ/mol, ±2 kJ/mol):

O=CCCOC(F)(F)F + F (hydrogen fluoride) -> O=CC(F)COC(F)(F)F + [H][H] (hydrogen); broken C-H in O=CCCOC(F)(F)F 388.6, F-H in F (hydrogen fluoride) 570.3; formed C-F in O=CC(F)COC(F)(F)F 426.8, H-H in [H][H] (hydrogen) 435.4; ΔH 958.9 - 862.2 = 96.7 kJ/mol